Isomers of C12H22N2O, computed (gas phase, 298.15 K, machine-learned potential, ±0.2 kcal/mol)

isomer: enthalpy above the lowest of these (kcal/mol)
- O=C(C[C@@H]1CCCCN1)[C@H]1CCCCN1: 0.0
- O=C(C[C@@H]1CCCCN1)[C@@H]1CCCCN1: 3.8